Reaction enthalpies from bond strengths (calculated, gas phase, 298.15 K, bond dissociation enthalpies in kJ/mol, ±2 kJ/mol)

NCC1CN(F)CCO1 + hydrogen sulfide, S → NS + CC1CN(F)CCO1; broken N-C in NCC1CN(F)CCO1 364.5, S-H in hydrogen sulfide, S 380.5; formed N-S in NS 278.6, C-H in CC1CN(F)CCO1 431.3; ΔH 745.0 - 709.9 = 35.1 kJ/mol

NCC1CN(N)CCO1 + water, O → NN1CCOC(O)C1 + methylamine, CN; broken C-C in NCC1CN(N)CCO1 344.4, O-H in water, O 496.4; formed C-O in NN1CCOC(O)C1 417.7, C-H in methylamine, CN 387.8; ΔH 840.8 - 805.5 = 35.3 kJ/mol

NCN1CCOC(O)C1 + chlorine, ClCl → hydrogen chloride, Cl + NC(Cl)N1CCOC(O)C1; broken H-C in NCN1CCOC(O)C1 388.6, Cl-Cl in chlorine, ClCl 242.0; formed H-Cl in hydrogen chloride, Cl 431.1, C-Cl in NC(Cl)N1CCOC(O)C1 350.7; ΔH 630.6 - 781.8 = -151.2 kJ/mol